# Bond lengths and angles, computed (isolated molecules, atoms numbered as in the SMILES, hydrogens last)

## CN(C)[C@H]1N[C@@H](C(N)=O)C[C@@H]1S(=O)(=O)c1ncn[nH]1

bond	length (Å)
C1-N2	1.451
N2-C3	1.453
N2-C4	1.445
C4-N5	1.461
N5-C6	1.458
C6-C7	1.519
C7-N8	1.351
C7=O9	1.217
C6-C10	1.529
C10-C11	1.525
C11-S12	1.772
S12=O13	1.427
S12=O14	1.437
S12-C15	1.762
C15:N16	1.317
N16:C17	1.359
C17:N18	1.325
N18:N19	1.343
C11-C4	1.565
N19:C15	1.341
C1-H20	1.087
C1-H21	1.101
C1-H22	1.088
C3-H23	1.088
C3-H24	1.088
C3-H25	1.099
C4-H26	1.094
N5-H27	1.010
C6-H28	1.092
N8-H29	1.004
N8-H30	1.003
C10-H31	1.091
C10-H32	1.088
C11-H33	1.090
C17-H34	1.075
N19-H35	1.007

angle	value (degrees)
C1-N2-C3	111.2
C1-N2-C4	114.1
C3-N2-C4	111.8
N2-C4-N5	110.8
N2-C4-C11	115.8
N5-C4-C11	103.7
C4-N5-C6	110.4
N5-C6-C7	114.0
N5-C6-C10	102.4
C7-C6-C10	110.0
C6-C7-N8	115.2
C6-C7-O9	120.6
N8-C7-O9	124.2
C6-C10-C11	103.3

## C[S@](=O)[C@@H]1CC[C@H]([Si](C)(C)C)CC1

bond	length (Å)
C1-S2	1.796
S2=O3	1.486
S2-C4	1.829
C4-C5	1.527
C5-C6	1.529
C6-C7	1.533
C7-Si8	1.884
Si8-C9	1.870
Si8-C10	1.870
Si8-C11	1.871
C7-C12	1.534
C12-C13	1.526
C13-C4	1.526
C1-H14	1.088
C1-H15	1.087
C1-H16	1.089
C4-H17	1.093
C5-H18	1.094
C5-H19	1.092
C6-H20	1.092
C6-H21	1.094
C7-H22	1.100
C9-H23	1.091
C9-H24	1.091
C9-H25	1.091
C10-H26	1.091
C10-H27	1.091
C10-H28	1.091
C11-H29	1.091
C11-H30	1.091
C11-H31	1.091
C12-H32	1.092
C12-H33	1.095
C13-H34	1.094
C13-H35	1.090

angle	value (degrees)
C1-S2-O3	106.0
C1-S2-C4	96.8
O3-S2-C4	106.3
S2-C4-C5	111.7
S2-C4-C13	108.0
C5-C4-C13	111.6
C4-C5-C6	112.7
C5-C6-C7	112.0
C6-C7-Si8	112.4
C6-C7-C12	109.8
Si8-C7-C12	112.5
C7-Si8-C9	109.3
C7-Si8-C10	109.9
C7-Si8-C11	109.3

## C[S@](=O)[C@@H]1CC[C@@H]([Si](C)(C)C)CC1

bond	length (Å)
C1-S2	1.796
S2=O3	1.485
S2-C4	1.818
C4-C5	1.524
C5-C6	1.530
C6-C7	1.532
C7-Si8	1.885
Si8-C9	1.871
Si8-C10	1.871
Si8-C11	1.870
C7-C12	1.533
C12-C13	1.526
C13-C4	1.524
C1-H14	1.088
C1-H15	1.089
C1-H16	1.087
C4-H17	1.095
C5-H18	1.094
C5-H19	1.091
C6-H20	1.092
C6-H21	1.095
C7-H22	1.100
C9-H23	1.091
C9-H24	1.091
C9-H25	1.091
C10-H26	1.091
C10-H27	1.091
C10-H28	1.091
C11-H29	1.090
C11-H30	1.091
C11-H31	1.091
C12-H32	1.092
C12-H33	1.095
C13-H34	1.089
C13-H35	1.095

angle	value (degrees)
C1-S2-O3	105.8
C1-S2-C4	97.4
O3-S2-C4	106.8
S2-C4-C5	111.6
S2-C4-C13	107.4
C5-C4-C13	111.2
C4-C5-C6	110.5
C5-C6-C7	112.3
C6-C7-Si8	112.6
C6-C7-C12	109.9
Si8-C7-C12	112.7
C7-Si8-C9	110.0
C7-Si8-C10	109.3
C7-Si8-C11	109.4

## S[C@H]1CO1

bond	length (Å)
S1-C2	1.779
C2-C3	1.458
C3-O4	1.438
O4-C2	1.417
S1-H5	1.338
C2-H6	1.084
C3-H7	1.083
C3-H8	1.082

angle	value (degrees)
S1-C2-C3	124.1
S1-C2-O4	119.0
C3-C2-O4	60.0
C2-C3-O4	58.6
C3-O4-C2	61.4

## N[C@]1(F)CC[C@H]2CCCC[C@@H]2[C@@H]1[C@H](O)Cl

bond	length (Å)
N1-C2	1.431
C2-F3	1.415
C2-C4	1.515
C4-C5	1.524
C5-C6	1.527
C6-C7	1.526
C7-C8	1.523
C8-C9	1.524
C9-C10	1.524
C10-C11	1.528
C11-C12	1.539
C12-C13	1.554
C13-O14	1.369
C13-Cl15	1.836
C12-C2	1.531
C11-C6	1.534
N1-H16	1.013
N1-H17	1.012
C4-H18	1.090
C4-H19	1.092
C5-H20	1.092
C5-H21	1.091
C6-H22	1.099
C7-H23	1.095
C7-H24	1.092
C8-H25	1.094
C8-H26	1.091
C9-H27	1.094
C9-H28	1.091
C10-H29	1.094
C10-H30	1.092
C11-H31	1.095
C12-H32	1.091
C13-H33	1.084
O14-H34	0.975

angle	value (degrees)
N1-C2-F3	108.6
N1-C2-C4	111.8
N1-C2-C12	110.7
F3-C2-C4	106.6
F3-C2-C12	105.5
C4-C2-C12	113.3
C2-C4-C5	110.9
C4-C5-C6	112.3
C5-C6-C7	110.7
C5-C6-C11	110.5
C7-C6-C11	110.6
C6-C7-C8	112.3
C7-C8-C9	110.5
C8-C9-C10	110.7

## C=Cc1cnccc1-c1ccccc1

bond	length (Å)
C1=C2	1.336
C2-C3	1.470
C3:C4	1.400
C4:N5	1.330
N5:C6	1.337
C6:C7	1.386
C7:C8	1.395
C8-C9	1.480
C9:C10	1.397
C10:C11	1.389
C11:C12	1.391
C12:C13	1.391
C13:C14	1.390
C8:C3	1.403
C14:C9	1.397
C1-H15	1.080
C1-H16	1.081
C2-H17	1.083
C4-H18	1.083
C6-H19	1.082
C7-H20	1.081
C10-H21	1.082
C11-H22	1.081
C12-H23	1.081
C13-H24	1.081
C14-H25	1.081

angle	value (degrees)
C1-C2-C3	124.3
C2-C3-C4	120.0
C2-C3-C8	122.6
C4-C3-C8	117.4
C3-C4-N5	125.1
C4-N5-C6	116.6
N5-C6-C7	123.4
C6-C7-C8	119.8
C7-C8-C9	119.5
C7-C8-C3	117.6
C9-C8-C3	122.9
C8-C9-C10	119.8
C8-C9-C14	121.3
C10-C9-C14	118.9